# Geometry (calculated, gas phase, Å, at the energy minimum)

## NC(=O)Sc1cnccc1[C@@H](O)[C@]12CCN[C@H]1C2, C12H15N3O2S

33
C12H15N3O2S
H 1.227 -0.532 -0.836
N -0.538 3.436 1.262
N -2.838 -2.038 0.424
H -1.131 -2.162 1.762
H 4.552 1.831 -2.131
C -0.544 -2.906 -0.251
C 0.581 -0.580 0.046
C -1.075 2.342 1.814
H -3.830 -1.102 -1.193
C 0.381 3.238 0.323
H -3.139 -0.011 0.005
H -3.186 -2.898 0.022
C -2.970 -0.938 -0.545
H 2.078 -0.715 1.237
H 5.346 0.909 -0.899
C -0.630 -1.407 -0.305
H -1.398 0.189 -1.572
H 0.365 -3.331 0.149
H -1.812 2.514 2.587
O 1.261 -1.214 1.114
C 0.204 0.834 0.442
H -1.651 -1.431 -2.219
C 0.782 1.975 -0.121
C -1.636 -0.841 -1.302
C -1.426 -2.167 0.723
H -1.199 0.207 1.942
C -0.735 1.048 1.449
H -1.025 -3.462 -1.045
O 3.309 0.694 0.530
S 1.974 1.933 -1.425
C 3.372 1.207 -0.565
N 4.499 1.257 -1.311
H 0.831 4.121 -0.113

Rotational constants (GHz): 0.598, 0.301, 0.242

## NC(=O)c1[nH]c(C=O)nc1CSc1ccnc(C=O)n1, C11H9N5O3S

29
C11H9N5O3S
H 2.955 -0.244 0.396
C 1.882 -0.227 0.214
C 1.229 0.647 1.227
H -0.581 2.501 -2.003
H -2.008 -4.520 -1.902
H -2.389 -0.734 -4.194
C -1.580 -0.413 -3.523
N 0.159 2.191 2.344
N -1.834 -2.607 -2.668
C 0.818 1.379 3.194
N -0.232 -1.158 -1.632
H -0.383 3.012 2.567
C 0.118 -2.141 -0.804
O -0.651 3.640 0.215
C -1.185 -1.462 -2.527
N -0.129 1.994 -1.263
C -1.484 -3.580 -1.808
O -1.061 0.672 -3.598
H -0.027 0.999 -1.403
O 0.160 2.435 5.185
C -0.183 2.538 -0.032
C -0.507 -3.400 -0.859
N 1.481 0.431 2.552
H 1.382 0.815 5.208
C 0.789 1.550 4.647
H 1.709 0.089 -0.810
C 0.398 1.747 1.078
S 1.383 -1.963 0.377
H -0.226 -4.189 -0.177

Rotational constants (GHz): 0.507, 0.200, 0.159